## Calculated interaction energies (isolated molecules, molecules kept rigid in the shapes that they have in contact, zero with the same shapes far apart, ±0.004 eV)

### NCCCCF and CNC(C)=O (N-methylacetamide), N···O

distance (Å): energy (eV)
2.67: -0.169
2.87: -0.290
3.07: -0.317
3.27: -0.302
3.47: -0.269
3.77: -0.214
4.07: -0.166
4.57: -0.109
5.07: -0.073
6.07: -0.037
7.07: -0.021
9.07: -0.009

### Oc1cnc[nH]1 and CS (methanethiol), H···S

2.05: -0.123
2.25: -0.233
2.45: -0.259
2.65: -0.244
2.85: -0.214
3.15: -0.165
3.45: -0.122
3.95: -0.073
4.45: -0.044
5.45: -0.018
6.45: -0.008
8.45: -0.002

### C[C@@](O)(Br)C#N and F (hydrogen fluoride), N···H

1.44: -0.086
1.64: -0.293
1.84: -0.337
2.04: -0.314
2.24: -0.272
2.54: -0.207
2.84: -0.155
3.34: -0.099
3.84: -0.066
4.84: -0.033
5.84: -0.019
7.84: -0.009

### CS(=O)(=O)O and c1ccoc1 (furan), H···O

1.38: -0.060
1.58: -0.339
1.78: -0.397
1.98: -0.368
2.18: -0.312
2.48: -0.228
2.78: -0.163
3.28: -0.093
3.78: -0.056
4.78: -0.024
5.78: -0.012
7.78: -0.004